# Computed effects of one substituent (gas phase, 298.15 K, from a machine-learned potential, ±0.02 eV)

## Bond dissociation enthalpy

| substituent | molecule | product | bond dissociation enthalpy (eV) |
| --- | --- | --- | --- |
| H | O=[N+]([O-])c1ncccn1 | O=[N+]([O-])c1n[c]ccn1 + [H] | 4.691 |
| isopropyl | CC(C)c1ccnc([N+](=O)[O-])n1 | CC(C)c1c[c]nc([N+](=O)[O-])n1 + [H] | 4.694 |
| vinyl | C=Cc1ccnc([N+](=O)[O-])n1 | C=Cc1c[c]nc([N+](=O)[O-])n1 + [H] | 4.699 |
| ethyl | CCc1ccnc([N+](=O)[O-])n1 | CCc1c[c]nc([N+](=O)[O-])n1 + [H] | 4.713 |
| aminomethyl | NCc1ccnc([N+](=O)[O-])n1 | NCc1c[c]nc([N+](=O)[O-])n1 + [H] | 4.715 |
| benzyl | O=[N+]([O-])c1nccc(Cc2ccccc2)n1 | O=[N+]([O-])c1n[c]cc(Cc2ccccc2)n1 + [H] | 4.720 |
| formyl | O=Cc1ccnc([N+](=O)[O-])n1 | O=Cc1c[c]nc([N+](=O)[O-])n1 + [H] | 4.723 |
| methylsulfonyl | CS(=O)(=O)c1ccnc([N+](=O)[O-])n1 | CS(=O)(=O)c1c[c]nc([N+](=O)[O-])n1 + [H] | 4.728 |
| chloro | O=[N+]([O-])c1nccc(Cl)n1 | O=[N+]([O-])c1n[c]cc(Cl)n1 + [H] | 4.736 |
| carboxy | O=C(O)c1ccnc([N+](=O)[O-])n1 | O=C(O)c1c[c]nc([N+](=O)[O-])n1 + [H] | 4.753 |
| hydroxy | O=[N+]([O-])c1nccc(O)n1 | O=[N+]([O-])c1n[c]cc(O)n1 + [H] | 4.754 |
| nitro | O=[N+]([O-])c1ccnc([N+](=O)[O-])n1 | O=[N+]([O-])c1c[c]nc([N+](=O)[O-])n1 + [H] | 4.768 |

| substituent | molecule | product | bond dissociation enthalpy (eV) |
| --- | --- | --- | --- |
| ethynyl | C#CCCCCCCO | C#C[CH2] + [CH2]CCCCO | 3.398 |
| dimethylamino | CN(C)CCCCCCO | [CH2]N(C)C + [CH2]CCCCO | 3.573 |
| amino | NCCCCCCO | [CH2]N + [CH2]CCCCO | 3.647 |
| cyclopropyl | OCCCCCCC1CC1 | [CH2]CCCCO + [CH2]C1CC1 | 3.739 |
| isopropyl | CC(C)CCCCCCO | [CH2]C(C)C + [CH2]CCCCO | 3.816 |
| methyl | CCCCCCCO | [CH2]C + [CH2]CCCCO | 3.830 |
| tert-butyl | CC(C)(C)CCCCCCO | [CH2]C(C)(C)C + [CH2]CCCCO | 3.846 |
| aminomethyl | NCCCCCCCO | [CH2]CN + [CH2]CCCCO | 3.852 |
| acetoxy | CC(=O)OCCCCCCO | [CH2]OC(C)=O + [CH2]CCCCO | 3.871 |
| hydroxymethyl | OCCCCCCCO | [CH2]CO + [CH2]CCCCO | 3.928 |
| nitro | O=[N+]([O-])CCCCCCO | [CH2][N+](=O)[O-] + [CH2]CCCCO | 3.945 |
| methylsulfonyl | CS(=O)(=O)CCCCCCO | [CH2]S(C)(=O)=O + [CH2]CCCCO | 4.051 |

## Loss of hydrogen from the alcohol

| substituent | molecule | product | reaction enthalpy (eV) |
| --- | --- | --- | --- |
| benzyl | CSCC(O)CCc1ccccc1 | CSCC(=O)CCc1ccccc1 + [H][H] | 0.630 |
| ethyl | CCCC(O)CSC | CCCC(=O)CSC + [H][H] | 0.642 |
| mercapto | CSCC(O)CS | CSCC(=O)CS + [H][H] | 0.702 |
| phosphono | CSCC(O)CP(=O)(O)O | CSCC(=O)CP(=O)(O)O + [H][H] | 0.715 |
| carbamoyl | CSCC(O)CC(N)=O | CSCC(=O)CC(N)=O + [H][H] | 0.727 |
| methoxy | COCC(O)CSC | COCC(=O)CSC + [H][H] | 0.736 |
| methylsulfonyl | CSCC(O)CS(C)(=O)=O | CSCC(=O)CS(C)(=O)=O + [H][H] | 0.739 |
| ethynyl | C#CCC(O)CSC | C#CCC(=O)CSC + [H][H] | 0.751 |
| carboxy | CSCC(O)CC(=O)O | CSCC(=O)CC(=O)O + [H][H] | 0.763 |
| bromo | CSCC(O)CBr | CSCC(=O)CBr + [H][H] | 0.764 |
| chloro | CSCC(O)CCl | CSCC(=O)CCl + [H][H] | 0.791 |
| dimethoxyphosphoryloxy | COP(=O)(OC)OCC(O)CSC | COP(=O)(OC)OCC(=O)CSC + [H][H] | 0.848 |